Calculated positions (Å), a relaxed molecule. Atoms in the order of the SMILES, hydrogens last

**O=CCc1ccc([N+](=O)[O-])cc1**

19
O=CCc1ccc([N+](=O)[O-])cc1
O 1.512 -3.587 -0.842
C 0.730 -2.746 -1.204
C 1.125 -1.340 -1.599
C 0.475 -0.350 -0.668
C 0.959 -0.212 0.636
C 0.359 0.665 1.527
C -0.736 1.398 1.094
N -1.375 2.335 2.028
O -0.912 2.413 3.156
O -2.330 2.977 1.619
C -1.245 1.282 -0.187
C -0.631 0.398 -1.065
H -0.353 -2.959 -1.247
H 2.210 -1.268 -1.563
H 0.788 -1.164 -2.622
H 1.811 -0.798 0.953
H 0.720 0.787 2.535
H -2.099 1.873 -0.479
H -1.012 0.299 -2.072

Bonds of each atom but hydrogen, with their lengths:
O1: C2 1.204
C2: O1 1.204, C3 1.513, H13 1.105
C3: C2 1.513, C4 1.506, H14 1.088, H15 1.091
C4: C3 1.506, C5 1.398, C12 1.393
C5: C4 1.398, C6 1.387, H16 1.082
C6: C5 1.387, C7 1.387, H17 1.078
C7: C6 1.387, N8 1.469, C11 1.383
N8: C7 1.469, O9 1.222, O10 1.221
O9: N8 1.222
O10: N8 1.221
C11: C7 1.383, C12 1.389, H18 1.079
C12: C4 1.393, C11 1.389, H19 1.081